Conformers, calculated (isolated molecules, atoms numbered as in the SMILES, hydrogens last, from a machine-learned potential, ±0.1 kcal/mol)

CN[C@H]1CCC[C@@H]([P@@](C)CNN)CSC1:

conformer,shape,relative energy (kcal/mol)
1,C1-N2-C3-C4 62°; C6-C7-P8-C9 -165°; C7-P8-C10-N11 -48°; P8-C10-N11-N12 180°; C10-N11-N12-H34 85°,0.00
2,C1-N2-C3-C4 167°; C6-C7-P8-C9 88°; C7-P8-C10-N11 77°; P8-C10-N11-N12 77°; C10-N11-N12-H34 -82°,0.17
3,C1-N2-C3-C4 62°; C6-C7-P8-C9 -175°; C7-P8-C10-N11 -179°; P8-C10-N11-N12 -77°; C10-N11-N12-H34 82°,0.23
4,C1-N2-C3-C4 72°; C6-C7-P8-C9 -47°; C7-P8-C10-N11 172°; P8-C10-N11-N12 -174°; C10-N11-N12-H34 -85°,0.46
5,C1-N2-C3-C4 68°; C6-C7-P8-C9 -173°; C7-P8-C10-N11 176°; P8-C10-N11-N12 -60°; C10-N11-N12-H34 32°,0.93

COC(=O)[C@]1(N)c2nnnc(N(C)C)c2O[C@H]1OC:

conformer,shape,relative energy (kcal/mol)
1,C1-O2-C3-O4 0°; O2-C3-C5-N6 46°; C3-C5-N6-H23 -68°; N10-C11-N12-C13 -151°; O16-C17-O18-C19 -70°,0.00
2,C1-O2-C3-O4 -1°; O2-C3-C5-N6 48°; C3-C5-N6-H23 -68°; N10-C11-N12-C13 155°; O16-C17-O18-C19 -70°,0.23
3,C1-O2-C3-O4 2°; O2-C3-C5-N6 -161°; C3-C5-N6-H23 -171°; N10-C11-N12-C13 5°; O16-C17-O18-C19 -69°,1.02
4,C1-O2-C3-O4 1°; O2-C3-C5-N6 173°; C3-C5-N6-H23 36°; N10-C11-N12-C13 153°; O16-C17-O18-C19 54°,1.46
5,C1-O2-C3-O4 -3°; O2-C3-C5-N6 20°; C3-C5-N6-H23 -52°; N10-C11-N12-C13 -154°; O16-C17-O18-C19 -70°,1.80